Vibrations of FC(F)(F)O[P@H]Cc1ccc(Cl)cc1, C8H7ClF3OP, computed (gas phase, harmonic)

Vibrational wavenumbers, cm⁻¹: 22, 30, 34, 48, 63, 135, 184, 199, 255, 320, 371, 394, 414, 416, 452, 512, 546, 629, 642, 651, 665, 710, 730, 773, 780, 823, 841, 852, 916, 963, 981, 984, 1009, 1036, 1108, 1121, 1140, 1197, 1199, 1209, 1244, 1262, 1307, 1310, 1336, 1438, 1475, 1530, 1620, 1646, 2429, 3063, 3126, 3179, 3180, 3214, 3215
Zero-point energy: 3.777 eV
Entropy at 298.15 K (vibrations below 60 cm^-1 counted as 60): 493.1 J/(mol K)
Rotational constants (GHz): 2.173, 0.167, 0.164